## Calculated geometry and vibrations (gas phase, Å, at the energy minimum)

### O=C(Nc1cccnc1)N[C@@]12CCCCN[C@H]1NCC2, C14H21N5O

Vibrational wavenumbers, cm⁻¹: 17, 25, 49, 72, 84, 114, 125, 154, 200, 227, 237, 253, 286, 308, 347, 354, 381, 393, 405, 415, 416, 467, 510, 522, 549, 599, 604, 635, 642, 651, 722, 733, 781, 788, 814, 815, 818, 827, 844, 868, 894, 915, 929, 944, 956, 957, 983, 1000, 1004, 1036, 1045, 1054, 1062, 1079, 1088, 1108, 1130, 1138, 1139, 1155, 1176, 1188, 1203, 1212, 1239, 1256, 1260, 1266, 1288, 1305, 1317, 1323, 1332, 1359, 1363, 1369, 1380, 1383, 1392, 1401, 1413, 1439, 1446, 1479, 1486, 1492, 1496, 1504, 1511, 1518, 1522, 1524, 1566, 1631, 1638, 1746, 2945, 2947, 3021, 3036, 3041, 3050, 3061, 3070, 3081, 3083, 3108, 3111, 3129, 3140, 3181, 3202, 3255, 3512, 3551, 3568, 3629
Zero-point energy: 222.7 kcal/mol
Entropy at 298.15 K (vibrations below 60 cm^-1 counted as 60): 559.1 J/(mol K)
Rotational constants (GHz): 0.679, 0.176, 0.166

41
O=C(Nc1cccnc1)N[C@@]12CCCCN[C@H]1NCC2 C14H21N5O
C -0.73 -0.56 -3.39
C 2.51 3.04 3.82
H 0.04 -0.29 -4.13
C -1.22 -1.04 -0.24
C 0.38 0.40 1.00
O -0.39 0.65 1.91
C -2.32 0.01 -0.46
H -2.55 -2.38 0.79
C -0.55 -3.17 0.58
H -2.03 -2.17 -1.90
H 0.70 -0.53 -0.83
N 4.29 3.07 2.22
H -3.08 1.44 -1.84
N -0.51 -3.25 -0.89
H 2.21 0.65 0.12
C -1.52 -2.03 0.89
H -1.54 1.39 -3.57
H -1.06 -4.03 -1.21
H -1.39 -1.58 1.87
C -2.53 0.50 -1.90
H -3.18 -0.19 -2.43
H -0.49 1.21 -2.18
H -1.55 -1.04 -3.94
C 3.55 2.27 1.46
C 1.75 2.20 3.03
H 4.37 4.11 4.00
H 0.33 -2.25 -2.90
C 3.76 3.46 3.39
C -1.04 -2.01 -1.45
H 2.13 3.38 4.78
H -2.10 0.84 0.20
H -3.27 -0.41 -0.11
H 0.77 1.85 3.34
N 1.66 0.93 0.91
H 3.99 1.97 0.52
N -0.11 -1.47 -2.43
C 2.28 1.79 1.81
H 0.45 -2.94 0.96
H -0.86 -4.12 1.00
N 0.09 -0.43 -0.04
C -1.27 0.72 -2.75

### Cc1ccc(C/C=C\Cl)cc1, C10H11Cl

Vibrational wavenumbers, cm⁻¹: 20, 25, 31, 92, 165, 188, 299, 329, 379, 406, 413, 479, 553, 565, 650, 703, 721, 769, 780, 828, 853, 857, 933, 950, 960, 986, 1009, 1041, 1048, 1065, 1129, 1186, 1203, 1225, 1244, 1261, 1314, 1330, 1351, 1371, 1418, 1444, 1488, 1496, 1503, 1554, 1624, 1665, 1677, 3038, 3052, 3104, 3104, 3127, 3164, 3164, 3165, 3180, 3182, 3229
Zero-point energy: 113.1 kcal/mol
Entropy at 298.15 K (vibrations below 60 cm^-1 counted as 60): 437.4 J/(mol K)
Rotational constants (GHz): 2.452, 0.423, 0.381

22
Cc1ccc(C/C=C\Cl)cc1 C10H11Cl
H 0.00 -2.41 -1.20
H 1.24 2.20 0.03
C 1.44 -1.20 -3.16
H 0.08 0.33 2.79
C -0.14 -0.87 0.28
H -3.65 0.51 2.72
C -2.58 0.37 2.74
C 1.36 0.67 -1.46
H -0.73 -1.48 0.96
C 0.96 1.19 -0.24
H 0.20 1.96 2.13
C -1.74 1.12 2.03
H 1.96 1.28 -2.13
C 0.27 -1.39 -0.94
H 1.76 -2.23 -3.06
Cl -2.08 -0.92 3.77
H 2.26 -0.63 -3.59
H -2.19 1.89 1.41
C 0.20 0.43 0.65
C 1.03 -0.63 -1.83
C -0.25 0.98 1.98
H 0.61 -1.17 -3.87